**Enthalpies of isomers (calculated, gas phase, 298.15 K)**

C7H14N2O2S (±0.9 kJ/mol):

isomer: relative enthalpy (kJ/mol)
CS(=O)(=O)[C@]12CCN[C@H]1NCC2: 0.0
CS(=O)(=O)[C@]12CCN[C@@H]1NCC2: 71.7

C11H16 (±2 kJ/mol):

CC#C[C@@H]1C[C@@H]2CCC[C@H]1C2: 0.0
C#CC[C@@H]1C[C@H]2CCC[C@@H]1C2: 13.8
CC#C[C@@H]1CC[C@H](C2CC2)C1: 102.4
CC#C[C@@H]1CC[C@H]1C1CCC1: 166.1